Calculated electron affinities of radicals (isolated molecules, 298.15 K, ±2 kJ/mol):

radical: anion; electron affinity (kJ/mol)
[CH2]C(=O)OCN=CCBr: [CH2-]C(=O)OCN=CCBr; 214.4
CC(C)(C)CS[CH]C(N)=O: CC(C)(C)CS[CH-]C(N)=O; 170.9
CC(C)(C)CSCC([NH])=O: CC(C)(C)CSCC([NH-])=O; 299.9